## Conformers (calculated, gas phase, atoms numbered as in the SMILES, hydrogens last, ±0.1 kcal/mol)

### CCOc1cnnnc1SC[C@H]1CCSCNC[C@@H]1C(F)(F)F

conformer: shape | energy above the lowest (kcal/mol)
1: C1-C2-O3-C4 -180°; C2-O3-C4-C5 0°; N8-C9-S10-C11 0°; C9-S10-C11-C12 -105°; S10-C11-C12-C13 70° | 0.00
2: C1-C2-O3-C4 180°; C2-O3-C4-C5 0°; N8-C9-S10-C11 0°; C9-S10-C11-C12 -176°; S10-C11-C12-C13 156° | 0.19
3: C1-C2-O3-C4 78°; C2-O3-C4-C5 3°; N8-C9-S10-C11 0°; C9-S10-C11-C12 178°; S10-C11-C12-C13 66° | 1.11
4: C1-C2-O3-C4 -79°; C2-O3-C4-C5 -2°; N8-C9-S10-C11 -2°; C9-S10-C11-C12 -97°; S10-C11-C12-C13 66° | 1.40
5: C1-C2-O3-C4 180°; C2-O3-C4-C5 1°; N8-C9-S10-C11 0°; C9-S10-C11-C12 77°; S10-C11-C12-C13 52° | 2.61

### C#Cc1ccnc(N(C)[C@H]2CC[C@H]3CSCC[C@H]32)c1

1: N6-C7-N8-C9 -172°; C7-N8-C10-C11 150°; C12 on C13 axial; C10 on C18 equatorial | 0.00
2: N6-C7-N8-C9 5°; C7-N8-C10-C11 146°; C12 on C13 axial; C10 on C18 equatorial | 0.62
3: N6-C7-N8-C9 0°; C7-N8-C10-C11 172°; C12 on C13 axial; C10 on C18 equatorial | 0.63
4: N6-C7-N8-C9 125°; C7-N8-C10-C11 -177°; C12 on C13 axial; C10 on C18 equatorial | 1.73

### C#Cc1ccnc(N(C)[C@H]2CC[C@H]3CSCC[C@@H]32)c1

1: N6-C7-N8-C9 -174°; C7-N8-C10-C11 133°; C12 on C13 equatorial; C10 on C18 equatorial | 0.00
2: N6-C7-N8-C9 176°; C7-N8-C10-C11 -62°; C12 on C13 equatorial; C10 on C18 equatorial | 1.01
3: N6-C7-N8-C9 -178°; C7-N8-C10-C11 -56°; C12 on C13 equatorial; C10 on C18 equatorial | 1.04
4: N6-C7-N8-C9 9°; C7-N8-C10-C11 138°; C12 on C13 equatorial; C10 on C18 equatorial | 1.18

### C#Cc1ccnc(N(C)[C@H]2CC[C@@H]3CSCC[C@@H]32)c1

1: N6-C7-N8-C9 3°; C7-N8-C10-C11 140°; C12 on C13 equatorial; C10 on C18 axial | 0.00
2: N6-C7-N8-C9 -172°; C7-N8-C10-C11 162°; C12 on C13 axial; C10 on C18 equatorial | 0.22
3: N6-C7-N8-C9 8°; C7-N8-C10-C11 165°; C12 on C13 axial; C10 on C18 equatorial | 0.69
4: N6-C7-N8-C9 -179°; C7-N8-C10-C11 122° | 0.99
5: N6-C7-N8-C9 -175°; C7-N8-C10-C11 -61°; C12 on C13 axial; C10 on C18 equatorial | 1.78

### [SiH3]c1ccc(-c2ccco2)[nH]1

1: C4-C5-C6-C7 0° | 0.00
2: C4-C5-C6-C7 180° | 1.10

### CC(C)CNc1ccccc1

1: C1-C2-C4-N5 -61°; C2-C4-N5-C6 -63°; C4-N5-C6-C7 -24° | 0.00
2: C1-C2-C4-N5 -174°; C2-C4-N5-C6 176°; C4-N5-C6-C7 -165° | 0.25
3: C1-C2-C4-N5 -174°; C2-C4-N5-C6 92°; C4-N5-C6-C7 163° | 0.36
4: C1-C2-C4-N5 63°; C2-C4-N5-C6 178°; C4-N5-C6-C7 -163° | 1.01